**Calculated bond dissociation enthalpies of CC(C)(CBr)C(=O)O (isolated molecules, 298.15 K, ±1.9 kJ/mol)**

bond: radicals formed, bond dissociation enthalpy (kJ/mol)
O-H: CC(C)(CBr)C([O])=O + [H], 459
C-O: CC(C)([C]=O)CBr + [OH], 454
C-H: [CH2]C(C)(CBr)C(=O)O + [H], 428
C-H: CC(C)([CH]Br)C(=O)O + [H], 419
C-C: C[C](C)CBr + O=[C]O, 352
C-C: [CH3] + C[C](CBr)C(=O)O, 332
C-C: C[C](C)C(=O)O + [CH2]Br, 331
C-Br: [CH2]C(C)(C)C(=O)O + [Br], 299